**Conformers (calculated, gas phase, atoms numbered as in the SMILES, hydrogens last, machine-learned potential, ±0.004 eV)**

CC(=O)C[C@@H](N)C(=O)NCCN

conformer  shape                                                                                                                        relative energy (eV)
1          C1-C2-C4-C5 -158°; C2-C4-C5-N6 -67°; C4-C5-N6-H19 -73°; C4-C5-C7-O8 31°; C5-C7-N9-C10 -179°; hydrogen bond N6-H···O3 2.22 Å  0.000
2          C1-C2-C4-C5 172°; C2-C4-C5-N6 69°; C4-C5-N6-H19 -172°; C4-C5-C7-O8 71°; C5-C7-N9-C10 173°; hydrogen bond N6-H···O3 2.26 Å    0.008
3          C1-C2-C4-C5 180°; C2-C4-C5-N6 67°; C4-C5-N6-H19 47°; C4-C5-C7-O8 35°; C5-C7-N9-C10 -176°                                     0.018
4          C1-C2-C4-C5 134°; C2-C4-C5-N6 164°; C4-C5-N6-H19 48°; C4-C5-C7-O8 24°; C5-C7-N9-C10 -176°                                    0.028

CC(=O)C[C@@H](N)C(=O)NCS

conformer  shape                                                                                                                       relative energy (eV)
1          C1-C2-C4-C5 -162°; C2-C4-C5-N6 -67°; C4-C5-N6-H18 47°; C4-C5-C7-O8 34°; C5-C7-N9-C10 -175°; hydrogen bond N6-H···O3 2.23 Å  0.000
2          C1-C2-C4-C5 -178°; C2-C4-C5-N6 67°; C4-C5-N6-H18 46°; C4-C5-C7-O8 30°; C5-C7-N9-C10 177°                                    0.020
3          C1-C2-C4-C5 171°; C2-C4-C5-N6 67°; C4-C5-N6-H18 -56°; C4-C5-C7-O8 71°; C5-C7-N9-C10 170°; hydrogen bond N6-H···O3 2.22 Å    0.024
4          C1-C2-C4-C5 175°; C2-C4-C5-N6 67°; C4-C5-N6-H18 -171°; C4-C5-C7-O8 70°; C5-C7-N9-C10 171°; hydrogen bond N6-H···O3 2.25 Å   0.024
5          C1-C2-C4-C5 179°; C2-C4-C5-N6 66°; C4-C5-N6-H18 -70°; C4-C5-C7-O8 33°; C5-C7-N9-C10 179°                                    0.141